**Bond dissociation enthalpy by substituent (computed, isolated molecules, 298.15 K, ±3 kJ/mol)**

substituent	molecule	product	bond dissociation enthalpy (kJ/mol)
silyl	C=CC(CC(C)=O)OC(=O)C[SiH3]	C=CC(CC(C)=O)O[C]=O + [CH2][SiH3]	384
2-hydroxyethyl	C=CC(CC(C)=O)OC(=O)CCCO	C=CC(CC(C)=O)O[C]=O + [CH2]CCO	393
allyl	C=CCCC(=O)OC(C=C)CC(C)=O	[CH2]CC=C + C=CC(CC(C)=O)O[C]=O	390
H	C=CC(CC(C)=O)OC(C)=O	C=CC(CC(C)=O)O[C]=O + [CH3]	392
dimethylamino	C=CC(CC(C)=O)OC(=O)CN(C)C	C=CC(CC(C)=O)O[C]=O + [CH2]N(C)C	346
formyl	C=CC(CC(C)=O)OC(=O)CC=O	C=CC(CC(C)=O)O[C]=O + [CH2]C=O	353

substituent	molecule	product	bond dissociation enthalpy (kJ/mol)
trifluoromethyl	CC(C)(C)CNC(=O)c1cccc(C(F)(F)F)c1	[CH2]C(C)(C)C + [NH]C(=O)c1cccc(C(F)(F)F)c1	404
carboxy	CC(C)(C)CNC(=O)c1cccc(C(=O)O)c1	[CH2]C(C)(C)C + [NH]C(=O)c1cccc(C(=O)O)c1	405
ethyl	CCc1cccc(C(=O)NCC(C)(C)C)c1	CCc1cccc(C([NH])=O)c1 + [CH2]C(C)(C)C	401
aminomethyl	CC(C)(C)CNC(=O)c1cccc(CN)c1	[CH2]C(C)(C)C + [NH]C(=O)c1cccc(CN)c1	402
vinyl	C=Cc1cccc(C(=O)NCC(C)(C)C)c1	C=Cc1cccc(C([NH])=O)c1 + [CH2]C(C)(C)C	402
bromo	CC(C)(C)CNC(=O)c1cccc(Br)c1	[CH2]C(C)(C)C + [NH]C(=O)c1cccc(Br)c1	404
formyl	CC(C)(C)CNC(=O)c1cccc(C=O)c1	[CH2]C(C)(C)C + [NH]C(=O)c1cccc(C=O)c1	405
methoxycarbonyl	COC(=O)c1cccc(C(=O)NCC(C)(C)C)c1	COC(=O)c1cccc(C([NH])=O)c1 + [CH2]C(C)(C)C	405